Electron affinities of radicals (calculated, gas phase, 298.15 K, machine-learned potential, ±3 kJ/mol):

radical,anion,electron affinity (kJ/mol)
NC(=O)C1=C[N]N=N1,NC(=O)c1c[n-]nn1,386.5
NC(=O)c1cc(C(=O)OC=N[O])ncn1,NC(=O)c1cc(C(=O)OC=N[O-])ncn1,212.0
NC(=O)c1cc(C(C[S])C2CNCO2)c(C(=O)O)cc1S,NC(=O)c1cc(C(C[S-])C2CNCO2)c(C(=O)O)cc1S,280.2
NC(=O)c1cc(C(CS)C2C[N]CO2)c(C(=O)O)cc1S,NC(=O)c1cc(C(CS)C2C[N-]CO2)c(C(=O)O)cc1S,163.5
NC(=O)c1cc(C(CS)C2CNCO2)c(C([O])=O)cc1S,NC(=O)c1cc(C(CS)C2CNCO2)c(C(=O)[O-])cc1S,402.9
NC(=O)c1cc(C(CS)C2CNCO2)c(C(=O)O)cc1[S],NC(=O)c1cc(C(CS)C2CNCO2)c(C(=O)O)cc1[S-],317.2
[NH]C(=O)c1cc(Cl)c(CCc2cccnc2)nc1CO,[NH-]C(=O)c1cc(Cl)c(CCc2cccnc2)nc1CO,365.3
[NH]C(=O)c1cc(Cl)cc(C(=O)N(C(=O)O)c2nnn[nH]2)c1,[NH-]C(=O)c1cc(Cl)cc(C(=O)N(C(=O)O)c2nnn[nH]2)c1,358.3
NC(=O)c1cc(Cl)cc(C(=O)N(C([O])=O)c2nnn[nH]2)c1,NC(=O)c1cc(Cl)cc(C(=O)N(C(=O)[O-])c2nnn[nH]2)c1,497.5
NC(=O)c1cc(Cl)cc(C(=O)N(C(=O)O)C2=NN=N[N]2)c1,NC(=O)c1cc(Cl)cc(C(=O)N(C(=O)O)c2nnn[n-]2)c1,463.6